Bond dissociation enthalpies of C#Cc1ccc(CN)c(C(=O)OC)c1, calculated (gas phase, 298.15 K, ±2 kJ/mol)

| bond | radicals formed | bond dissociation enthalpy (kJ/mol) |
| --- | --- | --- |
| C-N | C#Cc1ccc([CH2])c(C(=O)OC)c1 + [NH2] | 307 |
| C-H | C#Cc1ccc([CH]N)c(C(=O)OC)c1 + [H] | 325 |
| C-O | C#Cc1ccc(CN)c(C([O])=O)c1 + [CH3] | 367 |
| C-C | C#Cc1cc[c]c(C(=O)OC)c1 + [CH2]N | 402 |
| C-H | C#Cc1ccc(CN)c(C(=O)O[CH2])c1 + [H] | 416 |
| C-O | C#Cc1ccc(CN)c([C]=O)c1 + C[O] | 418 |
| N-H | C#Cc1ccc(C[NH])c(C(=O)OC)c1 + [H] | 419 |
| C-C | C#Cc1c[c]c(CN)cc1 + CO[C]=O | 446 |
| C-H | C#Cc1c[c]c(CN)c(C(=O)OC)c1 + [H] | 473 |
| C-H | C#Cc1[c]cc(CN)c(C(=O)OC)c1 + [H] | 476 |
| C-H | C#Cc1[c]c(C(=O)OC)c(CN)cc1 + [H] | 478 |
| C-H | [C]#Cc1ccc(CN)c(C(=O)OC)c1 + [H] | 548 |
| C-C | [C]#C + COC(=O)c1c[c]ccc1CN | 586 |